# Heats of reaction (computed, isolated molecules, 298.15 K, ±3 kJ/mol)

{"reaction": "C=Cc1cc(C=O)cc(NC(C)=O)c1 + ClCl ⇌ C=Cc1cc(C=O)cc(NC(C)=O)c1Cl + Cl", "type": "chlorination of the aromatic ring", "reaction_enthalpy_kj_per_mol": -119.8, "gibbs_energy_of_reaction_kj_per_mol": -116.2}
{"reaction": "C=Cc1cc(C=O)cc(NC(C)=O)c1 + OO ⇌ C=Cc1cc(NC(C)=O)cc(C(=O)O)c1 + O", "type": "oxidation of the C(=O)-H group with hydrogen peroxide", "reaction_enthalpy_kj_per_mol": -364.2, "gibbs_energy_of_reaction_kj_per_mol": -358.2}
{"reaction": "C=Cc1cc(C=O)cc(NC(C)=O)c1 + CN ⇌ C=Cc1cc(C=NC)cc(NC(C)=O)c1 + O", "type": "imine formation with methylamine", "reaction_enthalpy_kj_per_mol": -19.6, "gibbs_energy_of_reaction_kj_per_mol": -14.7}
{"reaction": "C=Cc1cc(C=O)cc(NC(C)=O)c1 + NO ⇌ C=Cc1cc(C=NO)cc(NC(C)=O)c1 + O", "type": "oxime formation", "reaction_enthalpy_kj_per_mol": -49.5, "gibbs_energy_of_reaction_kj_per_mol": -44.6}
{"reaction": "COC(=O)c1cc(C(=O)O)c(C#N)o1 + ClCl ⇌ COC(=O)c1oc(C#N)c(C(=O)O)c1Cl + Cl", "type": "chlorination of the aromatic ring", "reaction_enthalpy_kj_per_mol": -88.5, "gibbs_energy_of_reaction_kj_per_mol": -86.0}
{"reaction": "COC(=O)c1cc(C(=O)O)c(C#N)o1 + CO ⇌ COC(=O)c1cc(C(=O)OC)c(C#N)o1 + O", "type": "esterification with methanol", "reaction_enthalpy_kj_per_mol": -24.5, "gibbs_energy_of_reaction_kj_per_mol": -19.4}
{"reaction": "COC(=O)c1cc(C(=O)O)c(C#N)o1 + O[N+](=O)[O-] ⇌ COC(=O)c1oc(C#N)c(C(=O)O)c1[N+](=O)[O-] + O", "type": "nitration of the aromatic ring with nitric acid", "reaction_enthalpy_kj_per_mol": -63.9, "gibbs_energy_of_reaction_kj_per_mol": -59.2}
{"reaction": "COC(=O)c1cc(C(=O)O)c(C#N)o1 + ClCl ⇌ N#Cc1oc(C(=O)OCCl)cc1C(=O)O + Cl", "type": "chlorination of a saturated carbon", "reaction_enthalpy_kj_per_mol": -113.2, "gibbs_energy_of_reaction_kj_per_mol": -109.0}
{"reaction": "FC(F)C1CCSC(C(F)(F)F)C1 + OO ⇌ O=S1CCC(C(F)F)CC1C(F)(F)F + O", "type": "oxidation of the sulfur atom with hydrogen peroxide", "reaction_enthalpy_kj_per_mol": -210.8, "gibbs_energy_of_reaction_kj_per_mol": -206.0}
{"reaction": "FC(F)C1CCSC(C(F)(F)F)C1 + C ⇌ CC1CCSC(C(F)(F)F)C1 + FCF", "type": "exchange of groups with methane", "reaction_enthalpy_kj_per_mol": 32.8, "gibbs_energy_of_reaction_kj_per_mol": 25.2}
{"reaction": "FC(F)C1CCSC(C(F)(F)F)C1 + ClCl ⇌ FC(F)C1CC(Cl)SC(C(F)(F)F)C1 + Cl", "type": "chlorination of a saturated carbon", "reaction_enthalpy_kj_per_mol": -113.9, "gibbs_energy_of_reaction_kj_per_mol": -111.9}
{"reaction": "FC(F)C1CCSC(C(F)(F)F)C1 + ClCl ⇌ FC(F)C1CCSC(C(F)(F)F)C1Cl + Cl", "type": "chlorination of a saturated carbon", "reaction_enthalpy_kj_per_mol": -106.9, "gibbs_energy_of_reaction_kj_per_mol": -104.1}
{"reaction": "CC(=O)CS(=O)(=O)NCF + C#N ⇌ CC(O)(C#N)CS(=O)(=O)NCF", "type": "addition of hydrogen cyanide to the carbonyl group", "reaction_enthalpy_kj_per_mol": -38.1, "gibbs_energy_of_reaction_kj_per_mol": 11.4}
{"reaction": "CC(=O)CS(=O)(=O)NCF + [H][H] ⇌ CC(O)CS(=O)(=O)NCF", "type": "hydrogenation of the C=O bond", "reaction_enthalpy_kj_per_mol": -69.1, "gibbs_energy_of_reaction_kj_per_mol": -31.9}
{"reaction": "CC(=O)CS(=O)(=O)NCF + CO ⇌ COC(C)(O)CS(=O)(=O)NCF", "type": "addition of methanol to the carbonyl group", "reaction_enthalpy_kj_per_mol": -39.2, "gibbs_energy_of_reaction_kj_per_mol": 18.3}
{"reaction": "CC(=O)CS(=O)(=O)NCF + C ⇌ CC=O + CCS(=O)(=O)NCF", "type": "exchange of groups with methane", "reaction_enthalpy_kj_per_mol": 29.2, "gibbs_energy_of_reaction_kj_per_mol": 18.5}
{"reaction": "C=CCCC(=O)N(C)Cc1cccs1 + Cl ⇌ CC(Cl)CCC(=O)N(C)Cc1cccs1", "type": "addition of hydrogen chloride to the C=C bond", "reaction_enthalpy_kj_per_mol": -81.4, "gibbs_energy_of_reaction_kj_per_mol": -34.4}
{"reaction": "C=CCCC(=O)N(C)Cc1cccs1 + C ⇌ C=CC + CCC(=O)N(C)Cc1cccs1", "type": "exchange of groups with methane", "reaction_enthalpy_kj_per_mol": 9.6, "gibbs_energy_of_reaction_kj_per_mol": -0.8}
{"reaction": "C=CCCC(=O)N(C)Cc1cccs1 + C ⇌ C=CCCC(=O)N(C)C + Cc1cccs1", "type": "exchange of groups with methane", "reaction_enthalpy_kj_per_mol": 18.8, "gibbs_energy_of_reaction_kj_per_mol": 3.0}
{"reaction": "C=CCCC(=O)N(C)Cc1cccs1 + Br ⇌ CC(Br)CCC(=O)N(C)Cc1cccs1", "type": "addition of hydrogen bromide to the C=C bond", "reaction_enthalpy_kj_per_mol": -91.7, "gibbs_energy_of_reaction_kj_per_mol": -42.9}
{"reaction": "CB(C)CC1CC1 + ClCl ⇌ CB(C)CC1CC1Cl + Cl", "type": "chlorination of a saturated carbon", "reaction_enthalpy_kj_per_mol": -122.1, "gibbs_energy_of_reaction_kj_per_mol": -118.2}
{"reaction": "CB(C)CC1CC1 + [H][H] ⇌ CCCCB(C)C", "type": "opening of the three-membered ring with hydrogen", "reaction_enthalpy_kj_per_mol": -150.5, "gibbs_energy_of_reaction_kj_per_mol": -118.8}
{"reaction": "CB(C)CC1CC1 + [H][H] ⇌ CB(C)CC(C)C", "type": "opening of the three-membered ring with hydrogen", "reaction_enthalpy_kj_per_mol": -156.8, "gibbs_energy_of_reaction_kj_per_mol": -121.5}